Calculated geometry (gas phase, Å, at the energy minimum)

22
C8H12O2
C -1.42 1.19 1.40
H -0.95 -1.68 -1.28
H -2.21 1.95 1.40
H 1.45 -0.92 0.48
H 1.07 1.91 -2.02
H 0.28 2.58 1.77
H -2.19 -2.42 -0.23
O 1.77 -1.04 -1.61
C -1.81 0.07 0.46
H -2.85 -0.23 0.64
H 3.20 0.51 -1.65
C 1.25 1.34 -1.12
C -0.11 1.85 1.06
H -1.73 0.41 -0.58
H 3.16 -1.39 -0.04
C 2.25 0.25 -1.19
C -1.16 -2.04 -0.28
C 0.57 1.61 -0.03
H -1.37 0.79 2.42
O -0.95 -1.02 0.68
C 2.23 -0.88 -0.26
H -0.47 -2.85 -0.04

Structure: COCCC=C=C[C@H]1CO1

20
C7H11ClO
H -1.98 -0.57 -2.09
C -1.82 -1.95 -0.37
O 1.20 -0.04 0.84
H 0.21 3.04 0.13
C 2.15 -0.96 0.36
H -1.57 -1.87 0.68
H 3.16 -0.53 0.39
C -1.29 1.54 0.37
H -2.77 -2.45 -0.49
H 0.26 2.20 1.67
H 1.92 -1.25 -0.67
H -2.10 2.08 0.84
Cl -0.60 -3.04 -1.12
H 1.02 0.91 -0.98
C 1.19 1.15 0.08
H 2.17 1.65 0.15
H 2.11 -1.83 0.99
C -1.80 -0.61 -1.03
C -1.56 0.48 -0.35
C 0.11 2.06 0.60

Structure: COCCC=C=CCCl

21
C7H12O2
C -0.38 0.55 2.51
H -1.13 1.20 2.98
H 1.83 0.14 -3.08
C -1.77 0.01 0.71
C -1.82 -0.03 -0.81
O -0.52 0.54 1.11
C 1.57 -0.12 -2.06
C 2.61 0.11 -0.99
H -2.82 -0.34 -1.11
H -1.64 0.97 -1.19
H 1.25 0.05 0.40
C -0.79 -0.98 -1.35
H -1.89 -1.00 1.13
H 3.49 -0.50 -1.19
H 2.92 1.16 -1.04
H -1.01 -2.05 -1.32
H -0.48 -0.46 2.92
C 0.38 -0.59 -1.78
O 2.17 -0.22 0.31
H 0.62 0.93 2.73
H -2.58 0.63 1.11

Structure: COCCC=C=CCO

29
C12H15NO
H -1.10 -2.85 0.75
H -0.86 2.14 2.84
C 2.88 1.77 1.31
H 1.53 2.90 2.54
C -0.16 -1.22 -0.26
H -1.02 1.74 1.11
C -1.17 -0.53 -2.32
H 0.68 1.40 -2.35
H 3.87 0.51 -0.23
N -3.12 -3.33 -0.91
C 1.91 0.85 -0.78
C -1.12 -2.20 -0.12
H -1.19 0.12 -3.19
C -0.16 -0.36 -1.37
C -2.12 -2.37 -1.09
H -2.91 -1.62 -2.94
C 2.93 0.99 0.02
H -3.56 -3.63 -1.76
C 1.49 2.22 1.69
H 1.03 2.76 0.85
C -0.65 1.38 2.08
O 0.72 1.08 2.01
C 0.84 0.70 -1.54
H -2.85 -4.11 -0.34
H 3.28 1.15 2.12
H 0.60 -1.09 0.50
H -1.17 0.47 2.34
H 3.53 2.65 1.23
C -2.13 -1.52 -2.19

Structure: COCCC=C=Cc1ccc(N)cc1

29
C13H14O2
C 4.02 4.30 -0.30
C -1.85 -2.90 0.69
C 0.29 0.98 -0.70
H -1.71 -3.03 1.77
C -2.21 -1.46 0.40
C -2.95 -3.83 0.25
H 0.19 0.40 1.36
C 1.98 2.64 -1.22
O -4.13 -3.81 1.07
H 0.65 1.77 -2.66
C 0.95 1.79 -1.62
O 3.36 3.45 0.61
H 3.32 5.01 -0.75
H 2.47 3.26 -1.96
H 2.03 1.89 2.07
H -0.92 -3.16 0.19
H -2.79 -5.21 1.95
H -1.04 0.14 -2.22
C 2.37 2.67 0.11
C 1.72 1.85 1.04
C 0.69 1.02 0.64
H 4.52 3.74 -1.09
H -3.16 -3.83 -0.81
C -3.32 -5.00 1.04
H -3.11 -1.08 0.87
H -3.79 -5.85 0.55
C -0.81 0.11 -1.16
C -1.52 -0.68 -0.39
H 4.76 4.85 0.27

Structure: COc1ccc(C=C=CC[C@H]2CO2)cc1

30
C12H14O3S
C 0.61 -0.95 -1.83
H -1.93 -0.52 0.54
H 4.47 2.88 1.66
H -3.46 -0.21 1.40
O -3.51 -2.89 0.56
H 3.21 2.52 -0.24
O -5.11 -1.41 -0.63
H 1.19 0.11 2.67
H 3.05 3.95 1.51
H -3.18 0.52 -0.21
C 0.89 -0.44 0.61
S -3.76 -1.76 -0.29
C -1.48 -2.51 -1.59
O 2.69 2.11 2.41
H 2.28 1.14 -2.03
C 2.56 1.70 0.02
C -0.42 -1.75 -1.72
C 3.55 3.21 2.14
H 3.78 3.65 3.11
H -3.49 -2.73 -2.35
C 2.03 0.91 -1.00
H -2.90 -1.06 -2.35
C -2.87 -2.01 -1.81
C -2.99 -0.34 0.42
H 1.09 -0.85 -2.80
C 1.18 -0.16 -0.73
H -1.37 -3.54 -1.28
C 1.40 0.33 1.63
C 2.24 1.41 1.34
H 0.26 -1.30 0.85

Structure: COc1ccc(C=C=CCS(C)(=O)=O)cc1